Computed enthalpies of isomers (isolated molecules, 298.15 K)

C6H10FNO3 (±0.02 eV)

{"isomer": "COC(=O)CC(=O)N(C)CF", "delta_h_relative_to_the_lowest_isomer_listed_ev": 0.063}
{"isomer": "CC(=O)OCC(=O)N(C)CF", "delta_h_relative_to_the_lowest_isomer_listed_ev": 0.000}
{"isomer": "O=C(CCF)O/N=C/CCO", "delta_h_relative_to_the_lowest_isomer_listed_ev": 1.990}
{"isomer": "COC(=O)N1CCO[C@H](F)C1", "delta_h_relative_to_the_lowest_isomer_listed_ev": 0.234}
{"isomer": "NCCC(=O)OC(=O)CCF", "delta_h_relative_to_the_lowest_isomer_listed_ev": 0.075}
{"isomer": "CC(=O)OCOC(=N)CCF", "delta_h_relative_to_the_lowest_isomer_listed_ev": 0.388}

C12H14N2O2 (±0.03 eV)

{"isomer": "C=C(CO/C=C\\NC(C)=O)c1ccncc1", "delta_h_relative_to_the_lowest_isomer_listed_ev": 1.614}
{"isomer": "CC(=O)N[C@](O)(C#N)CCc1ccccc1", "delta_h_relative_to_the_lowest_isomer_listed_ev": 0.185}
{"isomer": "CC(=O)O[C@](N)(C#N)CCc1ccccc1", "delta_h_relative_to_the_lowest_isomer_listed_ev": 0.422}
{"isomer": "COc1ccc(C[C@](N)(C#N)C(C)=O)cc1", "delta_h_relative_to_the_lowest_isomer_listed_ev": 1.274}
{"isomer": "Cc1ccc(C[C@](N)(C#N)CC(=O)O)cc1", "delta_h_relative_to_the_lowest_isomer_listed_ev": 0.000}
{"isomer": "COC(=O)C[C@](N)(C#N)c1ccc(C)cc1", "delta_h_relative_to_the_lowest_isomer_listed_ev": 0.573}
{"isomer": "COC(=O)C[C@](N)(C#N)Cc1ccccc1", "delta_h_relative_to_the_lowest_isomer_listed_ev": 0.515}
{"isomer": "CC(=O)O[C@H](CC#N)Cc1ccc(N)cc1", "delta_h_relative_to_the_lowest_isomer_listed_ev": 0.094}
{"isomer": "N#C[C@](N)(CCC(=O)O)Cc1ccccc1", "delta_h_relative_to_the_lowest_isomer_listed_ev": 0.066}
{"isomer": "CC(=O)CC[C@](O)(C#N)c1ccc(N)cc1", "delta_h_relative_to_the_lowest_isomer_listed_ev": 0.654}
{"isomer": "CC(=O)O[C@H](CCC#N)c1ccc(N)cc1", "delta_h_relative_to_the_lowest_isomer_listed_ev": 0.154}
{"isomer": "COc1ccc([C@](N)(C#N)CC(C)=O)cc1", "delta_h_relative_to_the_lowest_isomer_listed_ev": 1.225}

C14H11N7O3 (±0.015 eV)

{"isomer": "N#C/C(=N\\O)c1cc[nH]c1N[C@H](C#N)C(=O)[C@H]1CCc2nonc21", "delta_h_relative_to_the_lowest_isomer_listed_ev": 0.141}
{"isomer": "N#C/C(=N/O)c1cc[nH]c1N[C@H](C#N)C(=O)[C@H]1CCc2nonc21", "delta_h_relative_to_the_lowest_isomer_listed_ev": 0.157}
{"isomer": "N#C/C(=N\\O)c1cc[nH]c1N[C@H](C#N)C(=O)[C@@H]1CCc2nonc21", "delta_h_relative_to_the_lowest_isomer_listed_ev": 0.000}
{"isomer": "N#C/C(=N/O)c1cc[nH]c1N[C@H](C#N)C(=O)[C@@H]1CCc2nonc21", "delta_h_relative_to_the_lowest_isomer_listed_ev": 0.216}

C17H25BO3S (±0.014 eV)

{"isomer": "OB(O)[C@H]1CCC[C@H]2COCCCC[C@@]21Sc1ccccc1", "delta_h_relative_to_the_lowest_isomer_listed_ev": 0.159}
{"isomer": "OB(O)[C@H]1CCC[C@@H]2COCCCC[C@]21Sc1ccccc1", "delta_h_relative_to_the_lowest_isomer_listed_ev": 0.245}
{"isomer": "OB(O)[C@H]1CCC[C@@H]2COCCCC[C@@]21Sc1ccccc1", "delta_h_relative_to_the_lowest_isomer_listed_ev": 0.000}
{"isomer": "OB(O)[C@H]1CCC[C@H]2COCCCC[C@]21Sc1ccccc1", "delta_h_relative_to_the_lowest_isomer_listed_ev": 0.255}

C13H17N3O5S2 (±0.04 eV)

{"isomer": "CSCOC(=O)N(C[C@H]1OCCS1)c1oc(CCO)nc1C#N", "delta_h_relative_to_the_lowest_isomer_listed_ev": 0.577}
{"isomer": "CS(=O)(=O)[C@H]1CC[C@@H](C(=O)c2ncco2)N[C@H](CO)S[C@H]1C#N", "delta_h_relative_to_the_lowest_isomer_listed_ev": 1.284}
{"isomer": "CC(=O)Nc1cnc(CC(=O)[C@H]2SCOC[C@H]2S(C)(=O)=O)cn1", "delta_h_relative_to_the_lowest_isomer_listed_ev": 0.000}

C10H19Br (±0.009 eV)

{"isomer": "CC(C)(C)[C@@H]1CC[C@@H](Br)CC1", "delta_h_relative_to_the_lowest_isomer_listed_ev": 0.000}
{"isomer": "CC(C)(C)[C@@H]1CC[C@H](Br)CC1", "delta_h_relative_to_the_lowest_isomer_listed_ev": 0.007}

C14H19N3O2 (±0.04 eV)

{"isomer": "Cc1cc(CCCc2ncon2)nc(CCO)c1C", "delta_h_relative_to_the_lowest_isomer_listed_ev": 0.000}
{"isomer": "CN(C)[C@]1(CCO)CCc2ccc3nonc3c2C1", "delta_h_relative_to_the_lowest_isomer_listed_ev": 1.977}

C10H11FOSi (±0.02 eV)

{"isomer": "CC#CCO[SiH2]c1ccc(F)cc1", "delta_h_relative_to_the_lowest_isomer_listed_ev": 0.398}
{"isomer": "O=C(/C=C\\[SiH3])Cc1ccc(F)cc1", "delta_h_relative_to_the_lowest_isomer_listed_ev": 0.418}
{"isomer": "CC#C[SiH2]OCc1ccc(F)cc1", "delta_h_relative_to_the_lowest_isomer_listed_ev": 0.000}